Heats of reaction, computed (isolated molecules, 298.15 K, from a machine-learned potential, ±0.7 kcal/mol)

reaction	reaction enthalpy (kcal/mol)	ΔG (kcal/mol)
CCCCc1cccc(OC)c1 = C=CCCc1cccc(OC)c1 + [H][H]	30.2	21.3